**Geometry and vibrations (calculated, gas phase, Å, at the energy minimum)**

CC(C)c1ccncc1S, C8H11NS:

Frequencies (harmonic, cm-1): 65, 109, 154, 177, 186, 237, 265, 280, 316, 361, 417, 433, 482, 573, 598, 717, 764, 786, 847, 916, 925, 938, 957, 977, 996, 1055, 1085, 1128, 1138, 1166, 1210, 1242, 1265, 1319, 1351, 1381, 1404, 1422, 1431, 1491, 1497, 1506, 1515, 1521, 1588, 1628, 2700, 3031, 3038, 3050, 3106, 3112, 3115, 3122, 3174, 3176, 3202
Zero-point energy: 452.5 kJ/mol
Entropy at 298.15 K (vibrations below 60 cm^-1 counted as 60): 414.3 J/(mol K)
Rotational constants (GHz): 1.368, 1.098, 0.684

21
C8H11NS
C 0.651 -0.556 -1.318
S 0.723 2.409 1.448
H 0.655 -2.302 1.148
H 2.119 2.905 -0.924
C -0.524 -0.490 0.929
H 0.264 -1.550 -1.496
C 0.358 0.116 -0.133
H -2.333 -0.531 -0.260
C -0.386 -2.004 1.034
H -0.614 2.413 1.498
H -0.791 -2.506 0.155
H -0.942 -2.365 1.898
N 1.995 1.253 -2.145
H -2.619 -0.477 1.483
H -2.113 0.978 0.618
C -1.984 -0.102 0.681
C 1.700 1.912 -1.026
C 1.461 0.037 -2.276
H 1.696 -0.490 -3.192
C 0.901 1.402 -0.002
H -0.214 -0.053 1.880

CC(C)c1cnccc1Br, C8H10BrN:

Frequencies (harmonic, cm-1): 62, 109, 150, 172, 234, 264, 287, 308, 333, 362, 460, 484, 559, 598, 682, 756, 778, 839, 915, 935, 944, 978, 990, 1053, 1080, 1097, 1139, 1172, 1219, 1239, 1249, 1328, 1342, 1378, 1404, 1424, 1437, 1492, 1496, 1507, 1516, 1520, 1593, 1619, 3033, 3039, 3054, 3108, 3115, 3121, 3123, 3182, 3188, 3217
Zero-point energy: 428.7 kJ/mol
Entropy at 298.15 K (vibrations below 60 cm^-1 counted as 60): 413.0 J/(mol K)
Rotational constants (GHz): 1.133, 0.852, 0.528

20
C8H10BrN
H 2.435 0.220 -0.397
H -0.749 -3.093 -1.866
C -0.803 -2.365 -1.071
H 1.980 0.644 1.256
C -0.165 -1.140 -1.180
H 0.269 3.174 0.438
N -1.618 -1.759 1.099
H -0.109 2.012 1.697
H -1.104 0.096 1.786
H -2.025 -3.573 0.214
C -0.996 -0.589 0.956
H 0.453 1.461 -1.250
C -0.207 2.213 0.631
C -1.515 -2.626 0.091
Br 0.805 -0.787 -2.766
C 0.467 1.134 -0.209
H -1.267 2.304 0.395
C -0.242 -0.198 -0.156
C 1.928 0.964 0.214
H 2.463 1.909 0.120

CC(C)c1cnccc1C(=O)O, C9H11NO2:

Frequencies (harmonic, cm-1): 32, 80, 105, 159, 182, 228, 263, 279, 286, 335, 378, 406, 447, 541, 567, 596, 610, 646, 736, 748, 809, 814, 866, 916, 936, 952, 979, 998, 1061, 1091, 1116, 1140, 1168, 1205, 1229, 1239, 1259, 1330, 1339, 1375, 1393, 1402, 1423, 1444, 1492, 1498, 1513, 1519, 1528, 1603, 1635, 1799, 3032, 3038, 3091, 3106, 3118, 3119, 3135, 3184, 3191, 3227, 3773
Zero-point energy: 494.7 kJ/mol
Entropy at 298.15 K (vibrations below 60 cm^-1 counted as 60): 433.9 J/(mol K)
Rotational constants (GHz): 1.090, 0.971, 0.572

23
C9H11NO2
C -1.464 -1.582 0.635
H 2.449 0.655 1.303
H -0.454 2.654 0.006
H -0.722 2.616 1.752
H 0.000 0.255 1.819
H -2.394 -3.082 1.222
C 0.380 -1.401 -2.626
O -1.759 -2.893 0.520
H 1.737 1.214 -1.294
C 1.691 1.437 1.290
H -1.715 1.615 0.689
O -1.948 -0.893 1.498
H 1.996 2.196 0.570
N 1.148 -0.315 -2.512
C 1.092 0.348 -1.357
H 0.438 -1.935 -3.565
C 0.283 0.015 -0.265
C -0.454 -1.845 -1.614
C 0.305 0.876 0.979
C -0.519 -1.124 -0.422
H -1.053 -2.732 -1.747
C -0.714 2.009 0.847
H 1.674 1.913 2.270